Computed molecules in contact (isolated molecules, best geometry found, against the relaxed molecules far apart, from a machine-learned potential, ±0.1 kcal/mol)

pair	binding energy (kcal/mol)	closest contact
OCO with Cc1ccccc1 (toluene)	5.7	O···H 2.53 Å

22
OCO and Cc1ccccc1, binding energy 5.7 kcal/mol
O 2.1189 0.8495 -1.4871
C 1.9445 -0.5461 -1.4346
O 2.0797 -1.0596 -0.1459
H 2.9918 1.0402 -1.1357
H 0.9497 -0.7242 -1.8426
H 2.6942 -1.0582 -2.0368
H 1.3370 -0.7475 0.3822
C -1.2190 1.5209 -1.2137
C -1.0535 0.5960 -0.0426
C -0.3978 1.0284 1.1130
C -0.2093 0.1719 2.1914
C -0.6721 -1.1406 2.1320
C -1.3265 -1.5827 0.9888
C -1.5150 -0.7185 -0.0867
H -1.6643 2.4659 -0.9045
H -1.8578 1.0774 -1.9749
H -0.2482 1.7393 -1.6596
H -0.0243 2.0429 1.1600
H 0.3033 0.5254 3.0749
H -0.5208 -1.8096 2.9669
H -1.6874 -2.5996 0.9303
H -2.0232 -1.0714 -0.9748